Enthalpies of isomers (calculated, gas phase, 298.15 K)

C3H10N2OS (±0.014 eV):

| isomer | relative enthalpy (eV) |
| --- | --- |
| NC[C@@](N)(O)CS | 0.000 |
| C[S@@](=O)CC(N)N | 0.851 |
| C[S@@](=O)[C@H](N)CN | 0.961 |

C5H8O4S (±0.009 eV):

| isomer | relative enthalpy (eV) |
| --- | --- |
| C[S@@](=O)[C@H](CC=O)C(=O)O | 0.000 |
| C[S@@](=O)[C@@H](CC=O)C(=O)O | 0.066 |

C8H12O3 (±0.009 eV):

| isomer | relative enthalpy (eV) |
| --- | --- |
| C=CO[C@@H](/C=C\CO)C(C)=O | 0.000 |
| C=CO[C@@H](/C=C/CO)C(C)=O | 0.091 |

C13H18 (±0.02 eV):

| isomer | relative enthalpy (eV) |
| --- | --- |
| CC[C@@H]1CCC[C@H]1c1ccccc1 | 0.000 |
| C=C(C)c1cccc(C(C)(C)C)c1 | 0.373 |
| Cc1ccc(C/C=C/C(C)C)cc1 | 0.485 |
| C=CCCCCCc1ccccc1 | 0.741 |

C9H13NOS (±0.01 eV):

| isomer | relative enthalpy (eV) |
| --- | --- |
| C[S@@](=O)[C@H]1CCC=C[C@@H]1CC#N | 0.000 |
| C[S@@](=O)[C@@H]1CCC=C[C@H]1CC#N | 0.027 |
| C[S@@](=O)[C@H]1CCC=C[C@H]1CC#N | 0.075 |
| C[S@@](=O)[C@@H]1CCC=C[C@@H]1CC#N | 0.097 |

C7H12O3 (±0.009 eV):

| isomer | relative enthalpy (eV) |
| --- | --- |
| C#CCC[C@@H](O)[C@@H](O)OC | 0.000 |
| C#CCC[C@@H](O)[C@H](O)OC | 0.034 |